Geometry and vibrations, computed (gas phase, Å, at the energy minimum)

**COc1cscc1C1CC1, C8H10OS**

20
C8H10OS
S 0.252 2.272 1.913
O 1.532 -0.135 -0.844
H 3.478 0.499 -0.529
H -2.935 -0.712 1.073
C 0.929 0.578 0.137
C 1.356 1.746 0.707
H -1.660 0.801 2.246
H 2.236 2.321 0.486
C -1.990 -1.051 -0.903
C 2.738 0.423 -1.328
H -0.287 -1.999 0.112
C -2.385 -1.438 0.493
C -0.948 -1.146 0.183
C -0.305 0.089 0.677
H 3.099 -0.247 -2.101
H -1.993 -1.812 -1.669
H -2.659 -2.465 0.679
H -2.252 -0.058 -1.235
C -0.768 0.921 1.655
H 2.562 1.414 -1.752

Vibrational wavenumbers, cm⁻¹: 32, 104, 135, 144, 215, 244, 284, 343, 376, 490, 542, 549, 567, 656, 730, 763, 787, 807, 836, 870, 898, 914, 942, 1046, 1053, 1079, 1094, 1130, 1166, 1183, 1185, 1202, 1221, 1232, 1246, 1384, 1447, 1467, 1472, 1502, 1512, 1517, 1537, 1615, 3020, 3086, 3147, 3154, 3161, 3171, 3234, 3247, 3250, 3266
Zero-point energy: 426 kJ/mol
Entropy at 298.15 K (vibrations below 60 cm^-1 counted as 60): 407.1 J/(mol K)
Rotational constants (GHz): 1.447, 1.033, 0.632

**COc1cscc1Cl, C5H5ClOS**

13
C5H5ClOS
Cl -2.018 1.590 -1.510
H -1.666 -2.070 1.656
H -0.227 -1.158 2.174
S 2.111 1.120 -0.824
C -0.136 0.130 -0.122
C 0.701 1.800 -1.509
C -0.755 -1.588 1.321
C 1.207 -0.013 0.095
H 1.709 -0.714 0.736
H -0.112 -2.318 0.825
O -1.151 -0.574 0.415
H 0.756 2.614 -2.210
C -0.419 1.181 -1.048

Vibrational wavenumbers, cm⁻¹: 106, 171, 181, 234, 276, 309, 418, 474, 532, 559, 634, 712, 754, 788, 870, 904, 1022, 1106, 1185, 1186, 1214, 1246, 1430, 1464, 1503, 1503, 1516, 1595, 3023, 3091, 3166, 3266, 3268
Zero-point energy: 237 kJ/mol
Entropy at 298.15 K (vibrations below 60 cm^-1 counted as 60): 367.5 J/(mol K)
Rotational constants (GHz): 1.654, 1.459, 0.779

**COc1cscc1N, C5H7NOS**

15
C5H7NOS
H 0.585 1.199 3.032
H 0.244 0.121 -2.714
S 2.178 0.888 1.204
C 1.492 0.263 -0.240
H -0.998 -1.145 -2.855
C -0.337 0.390 1.214
C 0.664 0.858 2.015
H 0.590 -1.532 -2.149
C -0.183 -0.768 -2.248
H -2.172 -0.366 0.918
H -1.888 0.112 2.485
N -1.697 0.294 1.514
O -0.735 -0.450 -0.984
H 2.105 0.087 -1.105
C 0.153 0.048 -0.086

Vibrational wavenumbers, cm⁻¹: 103, 202, 207, 239, 264, 314, 323, 474, 511, 558, 575, 628, 672, 736, 763, 819, 872, 899, 1065, 1114, 1174, 1187, 1219, 1242, 1271, 1469, 1486, 1501, 1517, 1550, 1626, 1660, 3022, 3090, 3161, 3250, 3267, 3557, 3661
Zero-point energy: 307 kJ/mol
Entropy at 298.15 K (vibrations below 60 cm^-1 counted as 60): 365.8 J/(mol K)
Rotational constants (GHz): 2.637, 1.567, 0.990

**COc1cscc1N(C)C, C7H11NOS**

21
C7H11NOS
H -2.662 -1.424 -2.267
N -0.110 0.251 1.378
H -1.358 -0.610 -3.164
H -0.041 0.604 3.417
H -1.748 0.976 0.294
C 0.684 0.011 0.248
H 1.355 -0.266 2.768
C 2.046 0.135 0.174
C -1.170 1.232 1.174
H 0.976 -1.091 -2.938
C -1.589 -1.281 -2.334
S 2.671 -0.346 -1.348
C 0.648 0.538 2.577
H -1.828 1.219 2.041
O -1.184 -0.717 -1.101
H -0.764 2.246 1.057
H 2.716 0.476 0.944
C 1.104 -0.710 -1.942
H -1.098 -2.242 -2.498
H 1.201 1.487 2.511
C 0.148 -0.489 -0.992

Vibrational wavenumbers, cm⁻¹: 78, 106, 150, 177, 219, 237, 259, 292, 305, 351, 373, 389, 508, 545, 554, 593, 641, 740, 772, 776, 879, 912, 961, 1064, 1079, 1126, 1153, 1183, 1185, 1190, 1210, 1242, 1268, 1331, 1440, 1444, 1466, 1471, 1495, 1502, 1504, 1510, 1517, 1517, 1550, 1611, 2954, 2970, 3020, 3083, 3087, 3092, 3132, 3160, 3169, 3262, 3267
Zero-point energy: 455 kJ/mol
Entropy at 298.15 K (vibrations below 60 cm^-1 counted as 60): 416.1 J/(mol K)
Rotational constants (GHz): 1.362, 1.113, 0.644

**COc1cscc1NC(C)=O, C7H9NO2S**

20
C7H9NO2S
S 1.157 -0.266 2.994
C -2.715 -1.371 0.977
C 0.590 0.125 0.541
H 1.533 2.293 -3.221
H 0.252 1.063 -3.256
O -1.622 -0.745 0.329
H -3.487 -1.500 0.226
N 0.551 0.456 -0.814
H 1.940 0.618 -3.563
C 1.597 0.316 1.442
H 2.555 0.765 1.260
H -2.420 -2.343 1.374
C -0.551 -0.503 1.129
C 1.569 1.033 -1.517
C 1.285 1.262 -2.981
C -0.391 -0.777 2.455
H -1.084 -1.241 3.133
O 2.632 1.333 -1.007
H -3.089 -0.745 1.788
H -0.303 0.225 -1.290

Vibrational wavenumbers, cm⁻¹: 33, 62, 87, 110, 125, 209, 212, 269, 300, 333, 340, 483, 511, 527, 558, 571, 634, 651, 684, 727, 808, 842, 883, 905, 969, 1022, 1058, 1066, 1163, 1187, 1205, 1211, 1240, 1276, 1405, 1435, 1475, 1480, 1499, 1501, 1518, 1538, 1583, 1630, 1752, 3026, 3058, 3095, 3141, 3152, 3163, 3268, 3293, 3639
Zero-point energy: 406 kJ/mol
Entropy at 298.15 K (vibrations below 60 cm^-1 counted as 60): 445.1 J/(mol K)
Rotational constants (GHz): 1.384, 0.694, 0.465

**COc1cscc1SC, C6H8OS2**

17
C6H8OS2
H 1.808 -0.825 -1.282
H -2.510 -1.632 -0.179
S -1.016 1.771 2.191
H -1.180 -2.400 0.725
H 3.015 0.177 -2.116
C -1.474 -1.971 -0.234
C 0.208 1.280 -0.004
H 0.587 3.182 1.008
C 0.082 2.232 0.967
H -2.015 -0.436 1.878
O -0.616 -0.902 -0.591
C -0.615 0.138 0.272
S 1.181 1.496 -1.446
H -1.375 -2.716 -1.015
C -1.326 0.260 1.434
C 2.339 0.122 -1.265
H 2.909 0.224 -0.345

Vibrational wavenumbers, cm⁻¹: 68, 100, 133, 154, 185, 215, 269, 276, 325, 414, 487, 534, 560, 648, 720, 725, 751, 799, 871, 900, 979, 995, 1029, 1106, 1182, 1185, 1212, 1244, 1350, 1411, 1457, 1472, 1490, 1497, 1503, 1516, 1583, 3022, 3053, 3091, 3147, 3158, 3162, 3254, 3264
Zero-point energy: 338 kJ/mol
Entropy at 298.15 K (vibrations below 60 cm^-1 counted as 60): 410.9 J/(mol K)
Rotational constants (GHz): 1.499, 1.052, 0.664